## Conformers, calculated (gas phase, atoms numbered as in the SMILES, hydrogens last, machine-learned potential, ±0.004 eV)

### C[Si](C)(C)c1ccc(CN[C@H]2NCCO2)cc1

| conformer | shape | relative energy (eV) |
| --- | --- | --- |
| 1 | C1-Si2-C5-C6 -12°; C7-C8-C9-N10 -62°; C8-C9-N10-C11 -68°; C9-N10-C11-N12 -176° | 0.000 |
| 2 | C1-Si2-C5-C6 152°; C7-C8-C9-N10 -139°; C8-C9-N10-C11 -177°; C9-N10-C11-N12 -178° | 0.007 |
| 3 | C1-Si2-C5-C6 35°; C7-C8-C9-N10 -124°; C8-C9-N10-C11 180°; C9-N10-C11-N12 174° | 0.016 |
| 4 | C1-Si2-C5-C6 -129°; C7-C8-C9-N10 136°; C8-C9-N10-C11 177°; C9-N10-C11-N12 -78° | 0.033 |
| 5 | C1-Si2-C5-C6 7°; C7-C8-C9-N10 -115°; C8-C9-N10-C11 -180°; C9-N10-C11-N12 177° | 0.034 |

### C=C[C@H]1C[C@@H](CC)CO1

| conformer | shape | relative energy (eV) |
| --- | --- | --- |
| 1 | C1-C2-C3-C4 118°; C4-C5-C6-C7 -66° | 0.000 |
| 2 | C1-C2-C3-C4 118°; C4-C5-C6-C7 178° | 0.001 |
| 3 | C1-C2-C3-C4 -116°; C4-C5-C6-C7 178° | 0.010 |
| 4 | C1-C2-C3-C4 -115°; C4-C5-C6-C7 -71° | 0.034 |
| 5 | C1-C2-C3-C4 15°; C4-C5-C6-C7 -66° | 0.050 |

### COC(=O)CCO[C@H]1CCC[C@H]1Cl

| conformer | shape | relative energy (eV) |
| --- | --- | --- |
| 1 | C1-O2-C3-O4 -1°; O2-C3-C5-C6 176°; C3-C5-C6-O7 178°; C5-C6-O7-C8 -177°; C6-O7-C8-C9 177° | 0.000 |
| 2 | C1-O2-C3-O4 -4°; O2-C3-C5-C6 -52°; C3-C5-C6-O7 -61°; C5-C6-O7-C8 175°; C6-O7-C8-C9 171° | 0.010 |
| 3 | C1-O2-C3-O4 2°; O2-C3-C5-C6 129°; C3-C5-C6-O7 -70°; C5-C6-O7-C8 168°; C6-O7-C8-C9 166° | 0.024 |
| 4 | C1-O2-C3-O4 2°; O2-C3-C5-C6 143°; C3-C5-C6-O7 -63°; C5-C6-O7-C8 121°; C6-O7-C8-C9 87° | 0.026 |
| 5 | C1-O2-C3-O4 0°; O2-C3-C5-C6 -178°; C3-C5-C6-O7 -180°; C5-C6-O7-C8 178°; C6-O7-C8-C9 68° | 0.053 |

### COC(=O)CCO[C@H]1CCC[C@@H]1Cl

| conformer | shape | relative energy (eV) |
| --- | --- | --- |
| 1 | C1-O2-C3-O4 0°; O2-C3-C5-C6 -150°; C3-C5-C6-O7 67°; C5-C6-O7-C8 -163°; C6-O7-C8-C9 80° | 0.000 |
| 2 | C1-O2-C3-O4 -1°; O2-C3-C5-C6 -46°; C3-C5-C6-O7 -59°; C5-C6-O7-C8 162°; C6-O7-C8-C9 165° | 0.016 |
| 3 | C1-O2-C3-O4 0°; O2-C3-C5-C6 146°; C3-C5-C6-O7 -67°; C5-C6-O7-C8 174°; C6-O7-C8-C9 83° | 0.041 |
| 4 | C1-O2-C3-O4 0°; O2-C3-C5-C6 -175°; C3-C5-C6-O7 179°; C5-C6-O7-C8 -179°; C6-O7-C8-C9 165° | 0.049 |
| 5 | C1-O2-C3-O4 2°; O2-C3-C5-C6 51°; C3-C5-C6-O7 57°; C5-C6-O7-C8 -174°; C6-O7-C8-C9 164° | 0.056 |

### COC(=O)Cc1cnc(OC)o1

| conformer | shape | relative energy (eV) |
| --- | --- | --- |
| 1 | C1-O2-C3-O4 0°; O2-C3-C5-C6 180°; C3-C5-C6-C7 -1°; N8-C9-O10-C11 0° | 0.000 |
| 2 | C1-O2-C3-O4 1°; O2-C3-C5-C6 39°; C3-C5-C6-C7 -117°; N8-C9-O10-C11 1° | 0.009 |

### NCc1ccc(-c2ccc(F)cc2)cc1

| conformer | shape | relative energy (eV) |
| --- | --- | --- |
| 1 | H16-N1-C2-C3 178°; N1-C2-C3-C4 -47°; C5-C6-C7-C8 -142° | 0.000 |
| 2 | H16-N1-C2-C3 -59°; N1-C2-C3-C4 91°; C5-C6-C7-C8 39° | 0.003 |